Geometry and vibrations (calculated, isolated molecules, Å, at the energy minimum)

COC(=O)/C(C)=C\S(C)(=O)=O, C6H10O4S:

Frequencies (harmonic, cm-1): 47, 74, 107, 119, 159, 164, 186, 192, 225, 249, 266, 318, 334, 348, 397, 509, 541, 577, 611, 745, 784, 806, 853, 865, 985, 987, 1017, 1042, 1070, 1147, 1171, 1184, 1220, 1261, 1352, 1364, 1382, 1413, 1458, 1470, 1478, 1485, 1493, 1497, 1506, 1689, 1784, 3043, 3056, 3070, 3114, 3145, 3157, 3164, 3175, 3190, 3195
Zero-point energy: 426.1 kJ/mol
Entropy at 298.15 K (vibrations below 60 cm^-1 counted as 60): 462.0 J/(mol K)
Rotational constants (GHz): 1.528, 0.725, 0.617

21
C6H10O4S
C -1.72 -1.41 -2.17
O -1.62 0.41 -0.25
H -0.34 2.48 0.17
O 3.04 1.61 -0.12
C 1.24 0.12 0.96
C 0.18 -0.68 0.88
H -2.74 -1.33 -1.81
H -1.10 -1.57 2.34
O 1.13 0.86 -1.53
H 1.02 3.04 1.20
H 1.96 0.04 1.76
H -1.46 -0.51 -2.73
H -0.17 -2.72 1.38
H 0.96 3.51 -0.52
S 1.64 1.32 -0.27
C -0.12 -1.75 1.88
H -1.58 -2.30 -2.76
C 0.71 2.74 0.21
O -0.82 -1.54 -1.06
C -0.84 -0.51 -0.21
H 0.64 -1.79 2.66

CC(=O)OCNC(=O)OCC(C)C, C8H15NO4:

Frequencies (harmonic, cm-1): 26, 35, 51, 55, 67, 89, 97, 143, 203, 220, 241, 259, 309, 315, 349, 388, 427, 438, 510, 576, 603, 617, 701, 709, 796, 841, 854, 897, 936, 953, 965, 986, 990, 1045, 1052, 1075, 1143, 1164, 1205, 1210, 1212, 1253, 1299, 1323, 1343, 1347, 1383, 1408, 1408, 1416, 1430, 1446, 1480, 1486, 1488, 1489, 1497, 1502, 1512, 1519, 1549, 1789, 1798, 3029, 3030, 3050, 3067, 3069, 3100, 3106, 3118, 3118, 3124, 3130, 3144, 3184, 3198, 3645
Zero-point energy: 622.2 kJ/mol
Entropy at 298.15 K (vibrations below 60 cm^-1 counted as 60): 519.9 J/(mol K)
Rotational constants (GHz): 2.142, 0.294, 0.289

28
C8H15NO4
C -0.21 0.22 -0.39
H 1.25 -3.84 -4.25
H 1.21 1.24 3.69
H 1.52 1.84 2.06
C 0.91 -1.91 -3.44
H -0.95 2.05 1.68
O 2.06 -1.67 -3.14
H -1.21 0.77 4.45
H 0.78 2.90 3.27
H -2.54 1.13 3.34
H -0.54 0.88 -2.82
H -0.10 -0.69 2.66
C 0.82 1.88 2.90
C 0.33 0.25 -2.74
H -1.61 2.44 4.06
N 0.72 0.16 -1.38
C -0.52 -0.01 1.93
H 1.16 0.63 -3.33
C 0.41 -3.20 -4.00
H -1.52 -0.35 1.65
O 0.35 -0.12 0.79
H -0.20 -3.69 -3.24
O -0.08 -1.02 -3.30
H 1.61 -0.27 -1.17
H -0.21 -3.02 -4.87
C -0.57 1.40 2.48
C -1.54 1.44 3.65
O -1.36 0.56 -0.54